Acidities (calculated, gas phase, 298.15 K, ±0.02 eV)

NC(=O)c1ccc(S)nc1

| ion formed | atom | deprotonation enthalpy (eV) |
| --- | --- | --- |
| NC(=O)c1ccc([S-])nc1 | S | 14.378 |
| [NH-]C(=O)c1ccc(S)nc1 | N | 15.078 |

C#CC=CC(=O)OCC#C

| ion formed | atom | deprotonation enthalpy (eV) |
| --- | --- | --- |
| [C-]#CC=CC(=O)OCC#C | C | 15.660 |
| [C-]#CCOC(=O)C=CC#C | C | 16.014 |